Geometry (calculated, isolated molecules, Å, at the energy minimum)

24
C10H12OS
H 1.607 3.017 -2.352
H -2.161 1.691 3.365
H -2.406 -3.091 0.487
C -1.116 -1.437 0.441
H -3.073 -2.393 2.818
C -3.081 -1.656 2.010
C -2.432 0.737 2.986
C -0.271 -1.944 -0.622
H 2.957 4.093 -1.878
C 2.664 3.070 -2.099
H 2.980 0.132 -2.041
C 1.306 -0.029 -0.712
H -0.891 -0.471 0.874
C -2.167 -2.121 0.910
S 2.930 2.115 -0.597
C 0.810 -1.320 -1.138
H -4.108 -1.632 1.639
H -0.540 -2.912 -1.028
H 3.282 2.667 -2.899
H 1.356 -1.813 -1.934
C -2.739 -0.346 2.556
H 0.804 0.505 0.087
O 1.915 2.569 0.381
C 2.374 0.568 -1.256

Structure: C#CC/C=C/C=C\C=C\[S@@](C)=O

24
C10H12OS
C -0.756 0.160 0.200
C -3.246 1.779 -0.663
H 1.766 -3.615 0.061
C 0.635 -1.836 0.163
H -4.188 1.688 -0.116
H -3.704 4.260 -3.411
S 2.974 -2.279 1.638
H 5.235 -2.192 0.994
C 0.336 -0.502 0.637
C -3.435 2.741 -1.751
C -3.577 3.551 -2.632
H -0.083 -2.259 -0.533
H -2.281 3.210 0.695
H 4.161 -1.580 -0.300
H -3.033 0.799 -1.086
O 2.910 -0.874 2.099
H 1.010 -0.047 1.348
H 4.333 -3.347 -0.023
C 1.685 -2.616 0.474
C 4.316 -2.362 0.440
H -1.405 -0.328 -0.519
H -0.397 1.940 1.353
C -2.163 2.216 0.283
C -1.092 1.494 0.650

Structure: C#CC\C=C/C=C/C=C\[S@@](C)=O

21
C9H9NO2
C -0.937 -0.676 0.844
C -1.960 2.324 -1.134
C 1.155 -1.910 1.051
H -1.376 -1.386 1.535
H 2.686 -3.206 0.346
H 0.972 -0.208 -0.136
H -2.770 0.336 0.689
C 2.602 -2.205 0.777
H 3.144 -2.244 1.726
H 0.659 -2.602 1.723
C 3.789 -0.450 -0.839
H -0.257 1.258 -0.876
H 4.271 0.244 -1.480
C 0.461 -0.888 0.533
N -3.353 2.649 -0.921
C 3.257 -1.247 -0.108
O -4.027 1.980 -0.147
C -1.743 0.301 0.367
C -1.292 1.308 -0.565
H -1.508 3.012 -1.828
O -3.773 3.610 -1.556

Structure: C#CC/C=C/C=C\C=C/[N+](=O)[O-]

21
C9H9NO2
H 0.085 1.084 -4.012
H 1.172 -0.662 3.913
C 0.525 -0.182 -1.079
H -3.475 1.570 -1.798
N -0.770 0.155 4.033
H -0.500 0.145 1.459
H 2.467 -1.026 -0.667
H -0.398 0.198 -0.659
C 1.508 -0.695 1.158
C 0.383 -0.248 1.944
C 0.668 -0.187 -2.410
H 1.588 -0.564 -2.846
C -0.358 0.299 -3.394
O -0.678 0.066 5.253
H 2.362 -1.080 1.700
H -0.608 -0.514 -4.081
C -2.587 1.210 -2.255
C 1.563 -0.662 -0.192
C 0.380 -0.301 3.279
O -1.743 0.593 3.435
C -1.584 0.802 -2.782

Structure: C#CC/C=C/C=C\C=C\[N+](=O)[O-]

31
C12H18Si
H -3.570 0.910 -2.453
H 1.652 1.533 3.651
C 2.040 1.271 1.081
C -2.747 -0.955 0.114
H 5.160 -0.009 5.427
H -0.221 -0.401 -3.007
C 2.654 1.899 3.428
C -3.572 -0.148 -2.718
H -2.035 -1.500 0.736
H 3.277 1.537 -0.662
H 1.821 0.629 -2.301
H -3.356 -3.327 -2.062
C 2.312 1.165 -0.338
H -3.738 -1.370 0.307
H -4.581 -0.533 -2.559
H 3.888 2.123 1.606
Si -2.329 -1.102 -1.700
H 1.084 0.921 1.453
H -0.203 0.117 -0.008
C 2.920 1.779 1.955
C -0.628 -0.407 -1.996
C 1.484 0.648 -1.271
H 2.688 2.949 3.728
H -2.756 0.086 0.440
C 4.446 0.539 4.864
C 0.161 0.104 -1.029
H -3.351 -0.227 -3.783
C -2.365 -2.898 -2.217
H -1.649 -3.486 -1.642
C 3.632 1.158 4.226
H -2.117 -3.009 -3.273

Structure: C#CC/C=C/C=C\C=C\[Si](C)(C)C

30
C16H13N
H 1.599 -1.662 1.081
H 5.646 3.152 3.133
H -2.135 -1.864 -1.358
H 3.652 -2.028 2.386
C 5.072 -0.530 3.141
C -4.384 1.014 -2.619
C -5.958 -0.618 -3.547
C -0.283 -0.205 -0.172
H -0.947 1.705 -0.696
C 2.967 -0.135 1.800
N -6.935 -0.863 -4.119
C -4.748 -0.314 -2.841
H -0.457 -1.275 -0.198
C -3.927 -1.347 -2.380
H 3.149 0.934 1.823
H 5.016 -0.880 4.174
C 5.303 0.912 3.141
C 3.833 -0.959 2.406
C 0.904 0.240 0.514
H -4.211 -2.373 -2.559
C 5.482 2.103 3.135
C -1.155 0.641 -0.755
H -5.019 1.811 -2.977
C -3.210 1.298 -1.940
H -2.930 2.328 -1.768
C 1.782 -0.593 1.110
C -2.758 -1.051 -1.702
C -2.377 0.277 -1.466
H 1.087 1.309 0.547
H 5.941 -1.029 2.704

Structure: C#CC/C=C/C=C/C=C/c1ccc(C#N)cc1